## Conformers (computed, gas phase, atoms numbered as in the SMILES, hydrogens last, from a machine-learned potential, ±0.1 kcal/mol)

### CO[C@@](O)(C#N)CCl

conformer: shape, energy above the lowest (kcal/mol)
1: C1-O2-C3-O4 -57°; O2-C3-O4-H12 -72°; O2-C3-C7-Cl8 70°, 0.00
2: C1-O2-C3-O4 -60°; O2-C3-O4-H12 -170°; O2-C3-C7-Cl8 175°, 0.82
3: C1-O2-C3-O4 67°; O2-C3-O4-H12 61°; O2-C3-C7-Cl8 -53°, 2.76
4: C1-O2-C3-O4 -64°; O2-C3-O4-H12 86°; O2-C3-C7-Cl8 -62°, 2.81
5: C1-O2-C3-O4 179°; O2-C3-O4-H12 -60°; O2-C3-C7-Cl8 58°, 3.02

### CO[C@@](O)(C#N)COc1ccccc1

1: C1-O2-C3-O4 -57°; O2-C3-O4-H18 -77°; O2-C3-C7-O8 74°; C3-C7-O8-C9 179°; C7-O8-C9-C10 178°, 0.00
2: C1-O2-C3-O4 -60°; O2-C3-O4-H18 -161°; O2-C3-C7-O8 173°; C3-C7-O8-C9 -180°; C7-O8-C9-C10 3°, 0.27
3: C1-O2-C3-O4 -58°; O2-C3-O4-H18 -72°; O2-C3-C7-O8 78°; C3-C7-O8-C9 112°; C7-O8-C9-C10 -31°, 1.69
4: C1-O2-C3-O4 -59°; O2-C3-O4-H18 107°; O2-C3-C7-O8 -173°; C3-C7-O8-C9 -180°; C7-O8-C9-C10 -1°, 2.50
5: C1-O2-C3-O4 69°; O2-C3-O4-H18 61°; O2-C3-C7-O8 -51°; C3-C7-O8-C9 -179°; C7-O8-C9-C10 -1°, 2.60

### CO[C@@](O)(C#N)Cc1cccs1

1: C1-O2-C3-O4 -58°; O2-C3-O4-H16 -73°; O2-C3-C7-C8 68°; C3-C7-C8-C9 -82°, 0.00
2: C1-O2-C3-O4 -65°; O2-C3-O4-H16 -62°; O2-C3-C7-C8 -66°; C3-C7-C8-C9 -113°, 1.55
3: C1-O2-C3-O4 -59°; O2-C3-O4-H16 -78°; O2-C3-C7-C8 175°; C3-C7-C8-C9 79°, 1.64
4: C1-O2-C3-O4 -64°; O2-C3-O4-H16 -63°; O2-C3-C7-C8 -64°; C3-C7-C8-C9 71°, 2.11
5: C1-O2-C3-O4 -57°; O2-C3-O4-H16 81°; O2-C3-C7-C8 68°; C3-C7-C8-C9 111°, 2.87

### COC[C@@](C)(O)C#N

1: C1-O2-C3-C4 -180°; O2-C3-C4-C5 -173°; C3-C4-O6-H17 46°; hydrogen bond O6-H···O2 2.19 Å, 0.00
2: C1-O2-C3-C4 -175°; O2-C3-C4-C5 -67°; C3-C4-O6-H17 -45°; hydrogen bond O6-H···O2 2.18 Å, 1.34
3: C1-O2-C3-C4 175°; O2-C3-C4-C5 56°; C3-C4-O6-H17 178°, 2.28
4: C1-O2-C3-C4 177°; O2-C3-C4-C5 60°; C3-C4-O6-H17 67°, 2.37
5: C1-O2-C3-C4 -92°; O2-C3-C4-C5 -52°; C3-C4-O6-H17 -176°, 3.02

### COC[C@@](O)(C#N)C1CC1

1: C1-O2-C3-C4 -180°; O2-C3-C4-O5 -53°; C3-C4-O5-H16 44°; C3-C4-C8-C9 -155°; hydrogen bond O5-H···O2 2.17 Å, 0.00
2: C1-O2-C3-C4 179°; O2-C3-C4-O5 -53°; C3-C4-O5-H16 43°; C3-C4-C8-C9 154°; hydrogen bond O5-H···O2 2.16 Å, 0.09
3: C1-O2-C3-C4 -177°; O2-C3-C4-O5 56°; C3-C4-O5-H16 -44°; C3-C4-C8-C9 -159°; hydrogen bond O5-H···O2 2.18 Å, 1.41
4: C1-O2-C3-C4 -175°; O2-C3-C4-O5 52°; C3-C4-O5-H16 -36°; C3-C4-C8-C9 90°; hydrogen bond O5-H···O2 2.09 Å, 1.94
5: C1-O2-C3-C4 -176°; O2-C3-C4-O5 71°; C3-C4-O5-H16 -163°; C3-C4-C8-C9 -160°, 2.11